# Reaction thermochemistry (calculated, isolated molecules, 298.15 K, ±3 kJ/mol)

reaction: type, ΔH (kJ/mol), Gibbs energy of reaction (kJ/mol), log10 K
- OCC(Cl)C1CC1 + hydrogen ([H][H]) → CCCC(Cl)CO: opening of the three-membered ring with hydrogen, -150.6, -118.5, 20.8
- OCC(Cl)C1CC1 + methane (C) → ethanol (CCO) + chloromethylcyclopropane (ClCC1CC1): exchange of groups with methane, 29.2, 19.0, -3.3
- COCC(O)C=CC(C)C + chlorine (ClCl) → CC(C)C=CC(O)COCCl + hydrogen chloride (Cl): chlorination of a saturated carbon, -132.4, -128.1, 22.4
- COCC(O)C=CC(C)C → COC=CC=CC(C)C + water (O): loss of water, 15.3, -31.0, 5.4
- C=CCC(C(=O)NCO)N(C)C + chlorine (ClCl) → C=CCC(C(=O)NC(O)Cl)N(C)C + hydrogen chloride (Cl): chlorination of a saturated carbon, -134.1, -131.2, 23.0
- C=CCC(C(=O)NCO)N(C)C → C=CCC(C(=O)NC=O)N(C)C + hydrogen ([H][H]): loss of hydrogen from the alcohol, 43.6, 7.1, -1.2
- O=C(NCO)NCCO → O=CNC(=O)NCCO + hydrogen ([H][H]): loss of hydrogen from the alcohol, 22.8, -9.6, 1.7
- O=C(NCO)NCCO + water (O) → NCO + O=C(O)NCCO: hydrolysis of the C(=O)-N bond, 18.9, 13.6, -2.4
- CC(=O)ON1CCOC(C(N)=O)C1 + water (O) → CC(=O)ON1CCOC(C(=O)O)C1 + ammonia (N): hydrolysis of the C(=O)-N bond, 19.1, 20.4, -3.6
- CC(=O)ON1CCOC(C(N)=O)C1 + chlorine (ClCl) → CC(=O)ON1CC(C(N)=O)OCC1Cl + hydrogen chloride (Cl): chlorination of a saturated carbon, -131.0, -128.0, 22.4
- CC(=O)NC1CCCC(OC(C)=O)C1 + water (O) → CC(=O)NC1CCCC(O)C1 + acetic acid (CC(=O)O): hydrolysis of the C(=O)-O bond, 10.5, 7.3, -1.3
- CC(=O)NC1CCCC(OC(C)=O)C1 + water (O) → acetic acid (CC(=O)O) + CC(=O)OC1CCCC(N)C1: hydrolysis of the C(=O)-N bond, 22.0, 17.3, -3.0